A distorted molecule, calculated positions (Å) and forces (eV/Å, ±0.009). Atoms in the order of the SMILES, hydrogens last

## O=CCNC(=O)CCF

Energy above the relaxed shape: 4.826 eV

17
positions, forces
O 1.508 0.996 2.618 2.340 14.112 -1.160
C 1.310 -0.070 2.596 -2.874 -14.455 1.803
C 0.571 -0.926 1.477 3.650 -5.892 7.979
N 0.282 -0.263 0.447 -2.540 10.035 -8.910
C -0.250 -0.740 -0.778 3.713 -6.761 5.439
O -0.297 -2.028 -0.703 -1.056 3.180 -1.643
C -0.395 0.058 -1.974 -13.945 -3.133 6.893
C -1.160 1.209 -1.528 0.280 6.263 -1.529
F -0.174 2.142 -0.796 -1.613 -1.251 -1.261
H 1.588 -0.635 3.603 -0.516 -0.374 -1.725
H 1.289 -1.793 1.310 -0.276 0.716 -0.141
H -0.200 -1.517 2.021 -0.283 0.651 -0.216
H 0.475 0.851 0.487 -0.663 -3.350 -0.065
H -1.254 -0.560 -2.466 1.787 0.814 -0.041
H 0.351 0.119 -2.442 10.462 1.539 -6.996
H -1.489 1.852 -2.488 0.628 -1.187 2.315
H -2.015 1.198 -0.810 0.904 -0.907 -0.743